Computed proton affinities (isolated molecules, 298.15 K, from a machine-learned potential, ±2 kJ/mol):

CC(C)c1cccc2cc(N)[nH]c12:

| ion formed | atom | proton affinity (kJ/mol) |
| --- | --- | --- |
| CC(C)c1cccc2cc([NH3+])[nH]c12 | N | 863.5 |

CN(C)N1CCOC(F)C1:

| ion formed | atom | proton affinity (kJ/mol) |
| --- | --- | --- |
| C[NH+](C)N1CCOC(F)C1 | N | 941.3 |
| CN(C)[NH+]1CCOC(F)C1 | N | 936.4 |
| CN(C)N1CC[OH+]C(F)C1 | O | 794.0 |

N=C(CCN)OCc1ccccc1:

| ion formed | atom | proton affinity (kJ/mol) |
| --- | --- | --- |
| NCCC(=[NH2+])OCc1ccccc1 | N | 1000.1 |
| N=C(CC[NH3+])OCc1ccccc1 | N | 979.8 |